**Computed bond dissociation enthalpies (isolated molecules, 298.15 K, some bonds left out, from a machine-learned potential, ±0.02 eV)**

COC(C)(OC)C(F)F

bond	radicals formed	bond dissociation enthalpy (eV)
C-O	methyl radical, [CH3] + COC(C)([O])C(F)F	3.678
C-O	methoxy radical, C[O] + CO[C](C)C(F)F	3.792
C-C	CO[C](OC)C(F)F + methyl radical, [CH3]	3.848
C-C	CO[C](C)OC + F[CH]F	3.886
C-F	COC(C)([CH]F)OC + fluorine atom, [F]	5.204
C-H	[CH2]OC(C)(OC)C(F)F + hydrogen atom, [H]	4.191
C-H	[CH2]C(OC)(OC)C(F)F + hydrogen atom, [H]	4.499
C-H	COC(C)(OC)[C](F)F + hydrogen atom, [H]	4.414

O=CCCc1ccncc1

bond	radicals formed	bond dissociation enthalpy (eV)
C-C	formyl radical, [CH]=O + [CH2]Cc1ccncc1	3.646
C-C	[CH2]C=O + [CH2]c1ccncc1	3.106
C-C	[CH2]CC=O + [c]1ccncc1	4.439
C-H	O=[C]CCc1ccncc1 + hydrogen atom, [H]	3.874
C-H	O=C[CH]Cc1ccncc1 + hydrogen atom, [H]	3.938
C-H	O=CC[CH]c1ccncc1 + hydrogen atom, [H]	3.850
C-H	O=CCCc1[c]cncc1 + hydrogen atom, [H]	4.887
C-H	O=CCCc1c[c]ncc1 + hydrogen atom, [H]	4.647

CCC1CN(F)CCO1

bond	radicals formed	bond dissociation enthalpy (eV)
C-C	methyl radical, [CH3] + [CH2]C1CN(F)CCO1	3.948
C-C	ethyl radical, [CH2]C + FN1C[CH]OCC1	3.859
F-N	CCC1C[N]CCO1 + fluorine atom, [F]	3.093
C-H	[CH2]CC1CN(F)CCO1 + hydrogen atom, [H]	4.411
C-H	C[CH]C1CN(F)CCO1 + hydrogen atom, [H]	4.346
C-H	CC[C]1CN(F)CCO1 + hydrogen atom, [H]	4.181
C-H	CCC1CN(F)C[CH]O1 + hydrogen atom, [H]	4.221

O=C(O)c1ccc(-c2ccccc2)[nH]1

bond	radicals formed	bond dissociation enthalpy (eV)
C-O	O=[C]c1ccc(-c2ccccc2)[nH]1 + hydroxyl radical, [OH]	4.760
C-C	O=[C]O + [c]1ccc(-c2ccccc2)[nH]1	5.115
C-C	O=C(O)c1cc[c][nH]1 + phenyl radical, [c]1ccccc1	5.490
O-H	[O]C(=O)c1ccc(-c2ccccc2)[nH]1 + hydrogen atom, [H]	4.819
C-H	O=C(O)c1[c]cc(-c2ccccc2)[nH]1 + hydrogen atom, [H]	5.215
C-H	O=C(O)c1c[c]c(-c2ccccc2)[nH]1 + hydrogen atom, [H]	5.175
C-H	O=C(O)c1ccc(-c2[c]cccc2)[nH]1 + hydrogen atom, [H]	4.853
C-H	O=C(O)c1ccc(-c2c[c]ccc2)[nH]1 + hydrogen atom, [H]	4.889
C-H	O=C(O)c1ccc(-c2cc[c]cc2)[nH]1 + hydrogen atom, [H]	4.906
N-H	O=C(O)C1=CC=C(c2ccccc2)[N]1 + hydrogen atom, [H]	4.060

CN(C)C1CC(Br)CCC1=O

bond	radicals formed	bond dissociation enthalpy (eV)
C-N	methyl radical, [CH3] + C[N]C1CC(Br)CCC1=O	3.319
C-N	C[N]C + O=C1[CH]CC(Br)CC1	3.028
C-Br	CN(C)C1C[CH]CCC1=O + bromine atom, [Br]	3.080
C-H	[CH2]N(C)C1CC(Br)CCC1=O + hydrogen atom, [H]	4.044
C-H	CN(C)[C]1CC(Br)CCC1=O + hydrogen atom, [H]	3.390
C-H	CN(C)C1[CH]C(Br)CCC1=O + hydrogen atom, [H]	4.132
C-H	CN(C)C1C[C](Br)CCC1=O + hydrogen atom, [H]	4.254
C-H	CN(C)C1CC(Br)[CH]CC1=O + hydrogen atom, [H]	4.160
C-H	CN(C)C1CC(Br)C[CH]C1=O + hydrogen atom, [H]	3.992

O=C(C=CCCl)C[N+](=O)[O-]

bond	radicals formed	bond dissociation enthalpy (eV)
C-C	O=[C]C[N+](=O)[O-] + [CH]=CCCl	4.232
C-C	[CH]=CC(=O)C[N+](=O)[O-] + [CH2]Cl	4.279
C-Cl	[CH2]C=CC(=O)C[N+](=O)[O-] + chlorine atom, [Cl]	2.800
C-C	O=[C]C=CCCl + [CH2][N+](=O)[O-]	3.449
C-H	O=C([C]=CCCl)C[N+](=O)[O-] + hydrogen atom, [H]	4.718
C-H	O=C(C=[C]CCl)C[N+](=O)[O-] + hydrogen atom, [H]	4.676
C-H	O=C(C=C[CH]Cl)C[N+](=O)[O-] + hydrogen atom, [H]	3.465
C-H	O=C([CH][N+](=O)[O-])C=CCCl + hydrogen atom, [H]	4.147
C-N	[CH2]C(=O)C=CCCl + O=[N+][O-]	2.173